# Conformers (computed, gas phase, atoms numbered as in the SMILES, hydrogens last, ±0.4 kJ/mol)

## CO[C@@H]1C[C@@H]2CCCC[C@H]2CS1

conformer  shape              ΔE (kJ/mol)
1          C1-O2-C3-C4 -167°  0.00
2          C1-O2-C3-C4 -170°  0.38
3          C1-O2-C3-C4 72°    10.29
4          C1-O2-C3-C4 -167°  12.49
5          C1-O2-C3-C4 -84°   14.45

## C=C[C@@]1(C(=O)N(C=O)c2nc(OC(F)(F)F)oc2C(N)=O)CS1

conformer  shape                                                                                                                        ΔE (kJ/mol)
1          C1-C2-C3-C4 143°; C2-C3-C4-O5 135°; C3-C4-N6-C7 -179°; C4-N6-C7-O8 177°; C4-N6-C9-N10 100°                                   0.00
2          C1-C2-C3-C4 141°; C2-C3-C4-O5 133°; C3-C4-N6-C7 175°; C4-N6-C7-O8 -175°; C4-N6-C9-N10 -63°; hydrogen bond N20-H···O8 2.01 Å  0.05
3          C1-C2-C3-C4 -111°; C2-C3-C4-O5 104°; C3-C4-N6-C7 175°; C4-N6-C7-O8 178°; C4-N6-C9-N10 83°                                    4.38
4          C1-C2-C3-C4 -94°; C2-C3-C4-O5 149°; C3-C4-N6-C7 -46°; C4-N6-C7-O8 3°; C4-N6-C9-N10 133°                                      13.16

## COP(=O)(OC)O/C=C\SC

conformer  shape                                                                                          ΔE (kJ/mol)
1          C1-O2-P3-O4 -175°; O2-P3-O5-C6 178°; O2-P3-O7-C8 -90°; P3-O7-C8-C9 150°; C8-C9-S10-C11 -170°   0.00
2          C1-O2-P3-O4 -47°; O2-P3-O5-C6 81°; O2-P3-O7-C8 -157°; P3-O7-C8-C9 -169°; C8-C9-S10-C11 -176°   2.21
3          C1-O2-P3-O4 -52°; O2-P3-O5-C6 -180°; O2-P3-O7-C8 -130°; P3-O7-C8-C9 -179°; C8-C9-S10-C11 177°  3.17
4          C1-O2-P3-O4 46°; O2-P3-O5-C6 -55°; O2-P3-O7-C8 -166°; P3-O7-C8-C9 -146°; C8-C9-S10-C11 170°    5.26
5          C1-O2-P3-O4 -178°; O2-P3-O5-C6 88°; O2-P3-O7-C8 -168°; P3-O7-C8-C9 -157°; C8-C9-S10-C11 -177°  5.40